## Vibrations, calculated (isolated molecules, harmonic)

### O=C(OC(F)F)c1cn(/C=N/O)nn1, C5H4F2N4O3

Frequencies (harmonic, cm-1): 27, 54, 68, 83, 101, 129, 146, 221, 258, 289, 380, 404, 418, 448, 467, 525, 562, 632, 672, 704, 783, 843, 866, 879, 931, 1007, 1028, 1042, 1094, 1130, 1151, 1192, 1202, 1272, 1285, 1308, 1371, 1402, 1425, 1445, 1527, 1593, 1712, 1804, 3168, 3205, 3306, 3840
Zero-point energy: 70.6 kcal/mol
Entropy at 298.15 K (vibrations below 60 cm^-1 counted as 60): 473.6 J/(mol K)
Rotational constants (GHz): 2.549, 0.249, 0.233

### O=C(OC(F)F)c1cn(/C=N\O)nn1, C5H4F2N4O3

Frequencies (harmonic, cm-1): 27, 54, 66, 78, 93, 134, 170, 242, 261, 304, 363, 430, 436, 510, 558, 564, 616, 637, 673, 707, 782, 845, 872, 883, 893, 950, 1006, 1046, 1092, 1108, 1146, 1183, 1197, 1269, 1317, 1337, 1374, 1401, 1414, 1429, 1494, 1593, 1727, 1803, 3169, 3251, 3338, 3837
Zero-point energy: 71.0 kcal/mol
Entropy at 298.15 K (vibrations below 60 cm^-1 counted as 60): 469.9 J/(mol K)
Rotational constants (GHz): 2.115, 0.283, 0.257

### CC(=O)NC[C@H](CN)CC(=O)O, C7H14N2O3

Frequencies (harmonic, cm-1): 45, 50, 64, 85, 89, 150, 189, 226, 230, 249, 296, 363, 379, 434, 455, 508, 545, 593, 618, 635, 672, 753, 805, 865, 885, 905, 956, 970, 996, 1005, 1026, 1061, 1067, 1084, 1111, 1141, 1194, 1227, 1272, 1294, 1305, 1316, 1344, 1365, 1397, 1402, 1413, 1448, 1480, 1481, 1485, 1497, 1498, 1516, 1578, 1657, 1740, 1809, 3016, 3044, 3057, 3058, 3066, 3106, 3120, 3121, 3140, 3154, 3287, 3496, 3577, 3612
Zero-point energy: 140.2 kcal/mol
Entropy at 298.15 K (vibrations below 60 cm^-1 counted as 60): 474.7 J/(mol K)
Rotational constants (GHz): 1.172, 0.728, 0.604

### C[S@](=O)c1ccc(N)o1, C5H7NO2S

Frequencies (harmonic, cm-1): 60, 94, 145, 212, 227, 255, 295, 366, 383, 419, 504, 621, 637, 690, 700, 729, 765, 866, 945, 958, 970, 1002, 1024, 1100, 1116, 1178, 1242, 1308, 1332, 1441, 1457, 1472, 1564, 1628, 1675, 3050, 3159, 3164, 3262, 3275, 3565, 3671
Zero-point energy: 75.1 kcal/mol
Entropy at 298.15 K (vibrations below 60 cm^-1 counted as 60): 396.0 J/(mol K)
Rotational constants (GHz): 3.057, 0.899, 0.812

### CC(C)c1ccccc1Oc1cccnn1, C13H14N2O

Frequencies (harmonic, cm-1): 37, 43, 67, 79, 113, 177, 215, 218, 242, 264, 282, 322, 351, 387, 405, 472, 510, 549, 560, 562, 611, 627, 655, 732, 753, 762, 774, 824, 826, 882, 892, 919, 935, 940, 962, 975, 996, 1006, 1024, 1050, 1057, 1086, 1109, 1116, 1142, 1170, 1182, 1184, 1208, 1235, 1252, 1308, 1313, 1326, 1348, 1387, 1401, 1421, 1427, 1467, 1488, 1495, 1497, 1509, 1514, 1531, 1603, 1626, 1638, 1659, 3031, 3033, 3069, 3103, 3111, 3116, 3128, 3176, 3190, 3196, 3201, 3209, 3211, 3222
Zero-point energy: 154.0 kcal/mol
Entropy at 298.15 K (vibrations below 60 cm^-1 counted as 60): 493.2 J/(mol K)
Rotational constants (GHz): 0.880, 0.400, 0.337

### CC(C)(C)COC(=O)c1cccc(N)c1, C12H17NO2

Frequencies (harmonic, cm-1): 20, 39, 60, 68, 132, 177, 195, 224, 230, 230, 266, 268, 279, 287, 336, 359, 393, 411, 423, 436, 473, 530, 538, 568, 626, 680, 695, 758, 766, 818, 834, 903, 918, 938, 940, 955, 958, 959, 965, 989, 1014, 1030, 1069, 1084, 1089, 1131, 1143, 1185, 1241, 1260, 1274, 1310, 1324, 1325, 1347, 1352, 1401, 1403, 1409, 1437, 1486, 1492, 1495, 1499, 1503, 1513, 1518, 1528, 1530, 1639, 1655, 1673, 1772, 3026, 3029, 3033, 3048, 3097, 3101, 3104, 3106, 3109, 3118, 3122, 3174, 3192, 3196, 3226, 3570, 3673
Zero-point energy: 171.1 kcal/mol
Entropy at 298.15 K (vibrations below 60 cm^-1 counted as 60): 517.3 J/(mol K)
Rotational constants (GHz): 1.563, 0.262, 0.236